**Calculated enthalpies of homolysis (isolated molecules, 298.15 K, ±0.5 kcal/mol)**

C#CCN=CCC(C)C:

| bond | radicals formed | enthalpy of homolysis (kcal/mol) |
| --- | --- | --- |
| C-N | C#C[CH2] + CC(C)CC=[N] | 61.3 |
| C-C | C#CCN=C[CH2] + C[CH]C | 77.5 |
| C-H | C#C[CH]N=CCC(C)C + [H] | 79.9 |
| C-C | C#CCN=CC[CH]C + [CH3] | 88.6 |
| C-H | C#CCN=C[CH]C(C)C + [H] | 89.8 |
| C-C | [CH]=NCC#C + [CH2]C(C)C | 91.3 |
| C-H | C#CCN=CC[C](C)C + [H] | 96.9 |
| C-H | C#CCN=[C]CC(C)C + [H] | 97.1 |
| C-H | C#CCN=CCC([CH2])C + [H] | 101.8 |
| C-C | [C]#C + [CH2]N=CCC(C)C | 111.5 |
| C-H | [C]#CCN=CCC(C)C + [H] | 133.3 |

C#CC1CC(=O)N(N(C)C)C1:

| bond | radicals formed | enthalpy of homolysis (kcal/mol) |
| --- | --- | --- |
| C-N | C#CC1CC(=O)N([N]C)C1 + [CH3] | 67.5 |
| N-N | C#CC1C[N]C(=O)C1 + C[N]C | 69.7 |
| C-H | C#C[C]1CC(=O)N(N(C)C)C1 + [H] | 86.3 |
| C-H | C#CC1[CH]N(N(C)C)C(=O)C1 + [H] | 94.1 |
| C-H | C#CC1CC(=O)N(N([CH2])C)C1 + [H] | 95.7 |
| C-H | C#CC1[CH]C(=O)N(N(C)C)C1 + [H] | 96.7 |
| C-C | [C]#C + CN(C)N1C[CH]CC1=O | 122.3 |
| C-H | [C]#CC1CC(=O)N(N(C)C)C1 + [H] | 133.5 |

O=C(O)c1c[nH]c(S)n1:

| bond | radicals formed | enthalpy of homolysis (kcal/mol) |
| --- | --- | --- |
| S-H | O=C(O)c1c[nH]c([S])n1 + [H] | 77.2 |
| N-H | O=C(O)C1=C[N]C(S)=N1 + [H] | 89.7 |
| C-S | O=C(O)c1c[nH][c]n1 + [SH] | 92.2 |
| C-O | O=[C]c1c[nH]c(S)n1 + [OH] | 110.5 |
| O-H | [O]C(=O)c1c[nH]c(S)n1 + [H] | 111.1 |
| C-C | O=[C]O + Sc1n[c]c[nH]1 | 113.0 |
| C-H | O=C(O)c1[c][nH]c(S)n1 + [H] | 122.7 |

C=CCOC(=N)Cc1ccc(N)cc1:

| bond | radicals formed | enthalpy of homolysis (kcal/mol) |
| --- | --- | --- |
| C-O | [CH2]C=C + N=C([O])Cc1ccc(N)cc1 | 66.6 |
| C-C | C=CCO[C]=N + [CH2]c1ccc(N)cc1 | 82.4 |
| C-H | C=C[CH]OC(=N)Cc1ccc(N)cc1 + [H] | 82.9 |
| C-H | C=CCOC(=N)[CH]c1ccc(N)cc1 + [H] | 86.0 |
| N-H | C=CCOC(=N)Cc1ccc([NH])cc1 + [H] | 91.1 |
| C-C | [CH2]C(=N)OCC=C + Nc1cc[c]cc1 | 98.8 |
| C-C | [CH]=C + [CH2]OC(=N)Cc1ccc(N)cc1 | 99.3 |
| N-H | C=CCOC(=[N])Cc1ccc(N)cc1 + [H] | 99.4 |
| C-O | C=CC[O] + N=[C]Cc1ccc(N)cc1 | 100.2 |
| C-N | C=CCOC(=N)Cc1cc[c]cc1 + [NH2] | 104.5 |
| C-H | C=[C]COC(=N)Cc1ccc(N)cc1 + [H] | 109.4 |
| C-H | [CH]=CCOC(=N)Cc1ccc(N)cc1 + [H] | 112.0 |
| C-H | C=CCOC(=N)Cc1[c]cc(N)cc1 + [H] | 112.7 |
| C-H | C=CCOC(=N)Cc1c[c]c(N)cc1 + [H] | 113.3 |